# Calculated bonds broken and formed (gas phase, 298.15 K, bond dissociation enthalpies in kcal/mol, machine-learned potential, ±0.6 kcal/mol)

COC(=O)c1cc(Br)cc(CN)n1 + C -> COC(C)=O + NCc1cc(Br)ccn1; broken C-C in COC(=O)c1cc(Br)cc(CN)n1 99.8, C-H in C 104.7; formed C-C in COC(C)=O 94.5, C-H in NCc1cc(Br)ccn1 107.2; ΔH 204.5 - 201.7 = 2.8 kcal/mol